## Calculated reaction enthalpies from bond strengths (gas phase, 298.15 K, bond dissociation enthalpies in kJ/mol, from a machine-learned potential, ±2 kJ/mol)

Fc1scnc1C(F)F + chloromethane, CCl → fluoromethane, CF + FC(F)c1ncsc1Cl
Broken: F-C in Fc1scnc1C(F)F 514, C-Cl in chloromethane, CCl 350
Formed: F-C in fluoromethane, CF 461, C-Cl in FC(F)c1ncsc1Cl 408
ΔH = 864 - 869 = -5 kJ/mol